Bond strengths, computed (gas phase, 298.15 K, from a machine-learned potential, ±0.02 eV):

**CNc1cccc(C(=O)c2ccc3cnsc3c2)c1**

bond,radicals formed,bond dissociation enthalpy (eV)
C-N,[CH3] + [NH]c1cccc(C(=O)c2ccc3cnsc3c2)c1,3.191
C-N,C[NH] + O=C(c1c[c]ccc1)c1ccc2cnsc2c1,4.406
C-C,CNc1c[c]ccc1 + O=[C]c1ccc2cnsc2c1,4.257
C-C,CNc1cccc([C]=O)c1 + [c]1ccc2cnsc2c1,4.217
C-H,[CH2]Nc1cccc(C(=O)c2ccc3cnsc3c2)c1 + [H],3.980
N-H,C[N]c1cccc(C(=O)c2ccc3cnsc3c2)c1 + [H],3.886
C-H,CNc1[c]ccc(C(=O)c2ccc3cnsc3c2)c1 + [H],4.900
C-H,CNc1c[c]cc(C(=O)c2ccc3cnsc3c2)c1 + [H],4.886
C-H,CNc1cc[c]c(C(=O)c2ccc3cnsc3c2)c1 + [H],4.899
C-H,CNc1cccc(C(=O)c2[c]cc3cnsc3c2)c1 + [H],4.911
C-H,CNc1cccc(C(=O)c2c[c]c3cnsc3c2)c1 + [H],4.905
C-H,CNc1cccc(C(=O)c2ccc3[c]nsc3c2)c1 + [H],4.770
C-H,CNc1cccc(C(=O)c2[c]c3sncc3cc2)c1 + [H],4.890
C-H,CNc1[c]c(C(=O)c2ccc3cnsc3c2)ccc1 + [H],4.863

**CC(=O)OCC(=O)CN**

bond,radicals formed,bond dissociation enthalpy (eV)
C-C,[CH3] + NCC(=O)CO[C]=O,4.180
C-O,C[C]=O + NCC(=O)C[O],4.304
C-O,CC([O])=O + [CH2]C(=O)CN,3.530
C-C,[CH2]OC(C)=O + NC[C]=O,3.526
C-C,CC(=O)OC[C]=O + [CH2]N,3.378
C-N,[CH2]C(=O)COC(C)=O + [NH2],3.499
C-H,[CH2]C(=O)OCC(=O)CN + [H],4.282
C-H,CC(=O)O[CH]C(=O)CN + [H],3.889
C-H,CC(=O)OCC(=O)[CH]N + [H],3.299
N-H,CC(=O)OCC(=O)C[NH] + [H],4.362

**Cc1cccc(Br)c1**

bond,radicals formed,bond dissociation enthalpy (eV)
C-C,[CH3] + Brc1c[c]ccc1,4.487
C-Br,Cc1c[c]ccc1 + [Br],3.563
C-H,[CH2]c1cccc(Br)c1 + [H],3.894
C-H,Cc1[c]ccc(Br)c1 + [H],4.906
C-H,Cc1c[c]cc(Br)c1 + [H],4.883
C-H,Cc1cc[c]c(Br)c1 + [H],4.958
C-H,Cc1[c]c(Br)ccc1 + [H],4.937

**CC(=O)NCC=NCN**

bond,radicals formed,bond dissociation enthalpy (eV)
C-C,[CH3] + NCN=CCN[C]=O,3.850
C-N,C[C]=O + [NH]CC=NCN,4.282
C-N,CC([NH])=O + [CH2]C=NCN,3.745
C-C,[CH2]NC(C)=O + [CH]=NCN,3.701
C-N,CC(=O)NCC=[N] + [CH2]N,3.181
C-N,[CH2]N=CCNC(C)=O + [NH2],3.360
C-H,[CH2]C(=O)NCC=NCN + [H],4.269
N-H,CC(=O)[N]CC=NCN + [H],4.809
C-H,CC(=O)N[CH]C=NCN + [H],3.448
C-H,CC(=O)NC[C]=NCN + [H],4.284
C-H,CC(=O)NCC=N[CH]N + [H],3.429
N-H,CC(=O)NCC=NC[NH] + [H],4.406

**C#Cc1ccsc1**

bond,radicals formed,bond dissociation enthalpy (eV)
C-C,[C]#C + [c]1ccsc1,6.171
C-H,[C]#Cc1ccsc1 + [H],5.620
C-H,C#Cc1[c]csc1 + [H],5.056
C-H,C#Cc1c[c]sc1 + [H],5.116
C-H,C#Cc1[c]scc1 + [H],5.158

**CCC1CCN(CC)CC1**

bond,radicals formed,bond dissociation enthalpy (eV)
C-C,[CH3] + [CH2]C1CCN(CC)CC1,3.874
C-C,[CH2]C + CCN1CC[CH]CC1,3.824
C-N,CCC1CC[N]CC1 + [CH2]C,3.485
C-C,[CH2]N1CCC(CC)CC1 + [CH3],3.572
C-H,[CH2]CC1CCN(CC)CC1 + [H],4.376
C-H,C[CH]C1CCN(CC)CC1 + [H],4.282
C-H,CC[C]1CCN(CC)CC1 + [H],4.235
C-H,CCC1[CH]CN(CC)CC1 + [H],4.354
C-H,CCC1C[CH]N(CC)CC1 + [H],3.992
C-H,C[CH]N1CCC(CC)CC1 + [H],3.993
C-H,[CH2]CN1CCC(CC)CC1 + [H],4.378